# Electron affinities of radicals (computed, gas phase, 298.15 K, ±0.8 kcal/mol)

radical: anion | electron affinity (kcal/mol)
CC(C)(C[N]O)C1CC(F)([N+](=O)[O-])CN1C(=O)OC1CCCC1: CC(C)(C[N-]O)C1CC(F)([N+](=O)[O-])CN1C(=O)OC1CCCC1 | 37.1
CC(C)(CN[O])C1CC(F)([N+](=O)[O-])CN1C(=O)OC1CCCC1: CC(C)(CN[O-])C1CC(F)([N+](=O)[O-])CN1C(=O)OC1CCCC1 | 24.6